Calculated isomers (gas phase, 298.15 K):

C7H11ClO2 (±0.8 kJ/mol)

isomer: relative enthalpy (kJ/mol)
CC(C)/C=C/C(=O)OCCl: 0
CC(C)/C=C\C(=O)OCCl: 14

C5H5ClN2O (±1.7 kJ/mol)

Oc1nccc(CCl)n1: 0
CC(=O)c1nc(Cl)c[nH]1: 12
CC(=O)c1c[nH]c(Cl)n1: 22
COc1nccc(Cl)n1: 48
COc1ccnc(Cl)n1: 48
OCc1ccnc(Cl)n1: 50
N#CN1C[C@H](Cl)CC1=O: 51
CC(=O)c1cc(Cl)n[nH]1: 70
CC(=O)c1cc(Cl)[nH]n1: 78
N#C[C@H]1NC(=O)[C@@H]1CCl: 90
N#C[C@H]1CC(=O)N(Cl)C1: 128
Clc1cc([C@H]2CO2)n[nH]1: 207

C7H6F3NO (±2 kJ/mol)

COc1ccc(C(F)(F)F)cn1: 0
COc1ccc(C(F)(F)F)nc1: 36
FC(F)(F)c1ccc([C@H]2CO2)[nH]1: 109
C=C(CO/C=C/C#N)C(F)(F)F: 149
C=C(C#N)CO/C=C/C(F)(F)F: 151
C=C(C)c1cc(C(F)(F)F)on1: 168

C10H20N2 (±0.9 kJ/mol)

C[C@H]1CCC[C@@H]2[C@H]1CC[C@H]2NN: 0
C[C@H]1CCC[C@H]2[C@@H]1CC[C@@H]2NN: 7
C[C@H]1CCC[C@H]2[C@H]1CC[C@@H]2NN: 8
C[C@H]1CCC[C@H]2[C@H]1CC[C@H]2NN: 12

C9H10F2N2O2 (±1 kJ/mol)

OCCc1c(C(F)F)ccnc1/C=N/O: 0
OCCc1c(C(F)F)ccnc1/C=N\O: 4

C10H18O2Si (±1 kJ/mol)

C=CO[C@H](/C=C/[Si](C)(C)C)C(C)=O: 0
C=CO[C@H](/C=C\[Si](C)(C)C)C(C)=O: 6